Calculated forces (kJ/mol/Å, ±0.9) and positions (Å), a distorted molecule. Atoms in the order of the SMILES, hydrogens last

**CC(=O)O/C=C/C=C\C(F)(F)F**

Energy above the relaxed shape: 64.9 kJ/mol

atom  Fx (kJ/mol/Å)  Fy (kJ/mol/Å)  Fz (kJ/mol/Å)  x (Å)   y (Å)   z (Å)
C1    -130.3         -42.8          160.9          -3.762  -1.336  0.871
C2    -101.5         -249.6         -90.7          -2.528  -1.552  0.121
O3    68.0           65.8           2.9            -2.388  -2.526  -0.589
O4    70.1           123.2          52.9           -1.640  -0.609  0.344
C5    -92.4          -227.2         -122.7         -0.418  -0.702  -0.258
C6    278.9          172.2          -67.2          0.490   0.203   -0.054
C7    -615.7         -445.4         13.3           1.820   0.152   -0.779
C8    395.6          503.9          145.5          2.832   0.884   -0.748
C9    -110.9         -185.8         -131.2         3.035   2.206   0.058
F10   43.2           6.5            -0.5           1.955   2.544   0.783
F11   52.5           25.8           69.8           4.068   2.053   0.856
F12   5.9            21.7           0.8            3.294   3.215   -0.771
H13   94.0           46.9           -13.8          -4.544  -2.114  0.716
H14   -7.5           4.1            -56.6          -3.538  -1.298  1.957
H15   -30.7          75.9           -12.0          -4.179  -0.389  0.613
H16   14.7           68.8           45.3           -0.337  -1.592  -0.912
H17   -28.2          24.2           43.7           0.310   1.057   0.555
H18   19.9           26.1           18.0           1.853   -0.734  -1.424
H19   74.4           -14.0          -58.6          3.705   0.636   -1.287